Electron affinities of radicals (computed, gas phase, 298.15 K, ±2 kJ/mol):

radical: anion | electron affinity (kJ/mol)
CN(CF)C(=O)[CH]C(C)(C)C: CN(CF)C(=O)[CH-]C(C)(C)C | 179.5
CN(CCl)C(=O)[CH]c1ccccc1: CN(CCl)C(=O)[CH-]c1ccccc1 | 220.3
CN(CCl)C(=O)[CH]Cl: CN(CCl)C(=O)[CH-]Cl | 220.5
CN(CCl)C(=O)[CH]CO: CN(CCl)C(=O)[CH-]CO | 225.0
CN(CCl)C(=O)[CH]Br: CN(CCl)C(=O)[CH-]Br | 228.2
CN(CCl)C(=O)CC[O]: CN(CCl)C(=O)CC[O-] | 244.1
CN(CCl)C(=O)C[O]: CN(CCl)C(=O)C[O-] | 262.4
CN(CF)C(=O)[CH]C(F)(F)F: CN(CF)C(=O)[CH-]C(F)(F)F | 267.8
CN(CCl)C(=O)[CH]C(F)(F)F: CN(CCl)C(=O)[CH-]C(F)(F)F | 285.9
CN(CF)C(=O)[CH]C(=O)O: CN(CF)C(=O)[CH-]C(=O)O | 311.4
CN(CCl)C(=O)[CH]C(=O)O: CN(CCl)C(=O)[CH-]C(=O)O | 320.1
CN(CF)C(=O)CC([O])=O: CN(CF)C(=O)CC(=O)[O-] | 385.7
CN(CCl)C(=O)CC([O])=O: CN(CCl)C(=O)CC(=O)[O-] | 391.1